# Geometry, computed (isolated molecules, Å, at the energy minimum)

## C[Si](C)(C)C/C=C\C=O, C7H14OSi

Rotational constants (GHz): 2.099, 0.866, 0.776

23
C[Si](C)(C)C/C=C\C=O C7H14OSi
H -0.53 -1.80 2.35
H -2.54 0.24 0.49
C -1.12 2.14 -2.01
H 2.58 -2.15 0.57
H 1.85 1.13 -0.73
O -0.16 1.56 -2.49
H 1.16 -3.02 0.01
C 0.05 -0.88 2.23
H 0.90 1.81 0.59
H -0.55 -0.57 -1.69
C 1.69 -2.08 -0.06
H 2.02 -1.95 -1.09
C 1.53 0.96 0.30
H -0.57 -0.05 2.56
H -1.44 3.10 -2.43
Si 0.61 -0.65 0.46
C -1.93 1.66 -0.88
H -1.40 -1.62 -0.52
C -1.85 0.44 -0.32
H 0.91 -0.95 2.90
H 2.41 0.97 0.95
H -2.68 2.36 -0.52
C -0.91 -0.65 -0.66

## Cc1c(C(=O)Cc2cnn[nH]2)ccc2nnc([N+](=O)[O-])nc12, C12H9N7O3

Rotational constants (GHz): 0.647, 0.131, 0.113

31
Cc1c(C(=O)Cc2cnn[nH]2)ccc2nnc([N+](=O)[O-])nc12 C12H9N7O3
N -3.42 2.65 3.17
C -3.07 1.44 2.64
C 0.89 -0.79 -1.65
C -0.80 0.15 2.45
C 1.04 0.02 0.59
O 1.15 1.50 2.42
H 4.07 -1.19 -0.44
O -0.50 -1.01 -5.46
O 0.23 -3.07 -5.37
N 0.19 -1.02 -2.78
H -1.31 -0.55 1.79
N 2.16 -2.01 -3.73
C 0.87 -1.62 -3.71
H 2.98 -0.09 1.52
C -1.72 1.26 2.81
H -3.79 0.79 2.19
C -1.18 0.24 -0.67
C 2.42 -0.32 0.62
N -2.36 3.22 3.65
C 2.26 -1.16 -1.60
H -0.50 -0.41 3.34
N -1.33 2.39 3.45
H -1.35 0.63 -1.67
C 3.03 -0.91 -0.45
H -0.39 2.66 3.70
H -1.85 -0.61 -0.55
C 0.26 -0.18 -0.53
C 0.50 0.65 1.84
N 2.86 -1.76 -2.67
H -1.45 1.01 0.05
N 0.14 -1.92 -4.96

## C#CC[C@@H]1CC[C@@H](c2ccc(C(F)(F)F)cc2)C1, C15H15F3

Rotational constants (GHz): 1.185, 0.156, 0.149

33
C#CC[C@@H]1CC[C@@H](c2ccc(C(F)(F)F)cc2)C1 C15H15F3
C 2.81 0.67 0.03
F -5.45 0.41 1.84
H 1.04 1.96 -0.24
H 0.47 -0.02 -1.45
C 1.46 -1.35 -0.11
H 1.18 -2.23 -0.68
H 3.32 0.72 0.99
H 3.65 -1.36 -0.07
H -1.80 -0.18 -1.76
H 1.43 -1.61 0.95
C 3.53 1.64 -0.92
C 1.31 1.02 0.23
C 2.32 1.81 -3.29
H 2.93 -0.79 -1.57
H -0.28 -0.52 2.23
H 4.56 1.31 -1.06
C 0.52 -0.16 -0.37
F -5.66 -1.46 0.80
H 1.85 1.88 -4.24
F -4.92 -1.43 2.82
C -2.40 -0.67 2.02
C -0.87 -0.32 0.17
H -4.10 -0.48 -0.91
H 3.57 2.63 -0.47
H -2.57 -0.81 3.07
C -3.48 -0.66 1.13
C -4.88 -0.79 1.65
H 1.09 1.11 1.29
C 2.88 1.74 -2.22
C 2.82 -0.79 -0.48
C -1.97 -0.31 -0.70
C -1.11 -0.50 1.53
C -3.26 -0.48 -0.23

## C#CC[C@@H]1CC[C@H](c2ccc(C(F)(F)F)cc2)C1, C15H15F3

Rotational constants (GHz): 1.037, 0.169, 0.157

33
C#CC[C@@H]1CC[C@H](c2ccc(C(F)(F)F)cc2)C1 C15H15F3
C 0.04 0.65 0.99
H -1.87 1.73 0.86
H -0.41 -0.81 -1.28
C 1.56 1.86 -0.61
C -2.60 -3.00 0.56
H -2.00 -2.40 3.64
C -2.02 -2.71 1.58
C 0.30 -0.00 -1.43
H 1.32 -0.83 1.99
H -1.91 0.07 0.26
F 1.49 1.14 -5.25
H 0.56 -0.47 -3.51
H 0.15 -1.50 0.85
C 0.84 0.18 -2.69
C 2.11 2.05 -1.87
H -0.31 -0.68 3.69
H -1.80 0.97 3.15
C -1.31 -2.32 2.80
C 2.37 1.37 -4.27
H -2.85 -0.25 2.45
H 2.82 2.85 -2.04
H 1.84 2.52 0.20
C -0.76 -0.89 2.72
C -1.49 0.72 1.03
F 2.86 2.60 -4.45
C -1.84 0.17 2.41
H -3.11 -3.28 -0.32
H -0.50 -3.02 2.98
F 3.38 0.51 -4.46
C 1.75 1.21 -2.91
C 0.30 -0.73 1.62
H 0.44 1.42 1.66
C 0.64 0.84 -0.37

## O=[N+]([O-])c1cccc(/C=C/CCl)c1, C9H8ClNO2

Rotational constants (GHz): 2.013, 0.242, 0.220

21
O=[N+]([O-])c1cccc(/C=C/CCl)c1 C9H8ClNO2
H 0.56 -2.10 0.15
H -0.79 -2.53 2.15
C 2.58 -0.08 -2.90
C -1.59 0.70 1.62
C 1.79 -0.48 -1.70
N -2.41 1.77 2.18
C -0.03 -0.04 -0.05
H 2.24 0.86 -3.31
C -1.59 -0.54 2.24
H 0.53 1.19 -1.74
H 3.64 -0.03 -2.70
Cl 2.39 -1.31 -4.20
H -0.87 1.95 0.05
H -2.20 -0.70 3.12
C -0.83 0.96 0.49
O -2.40 2.85 1.62
C -0.03 -1.30 0.56
C 0.78 0.26 -1.23
H 2.09 -1.40 -1.22
O -3.06 1.52 3.19
C -0.80 -1.55 1.69

## CCO[C@@H]1[C@H](CCc2ccnnn2)NCN[C@@H]1CO, C12H21N5O2

Rotational constants (GHz): 0.478, 0.273, 0.260

40
CCO[C@@H]1[C@H](CCc2ccnnn2)NCN[C@@H]1CO C12H21N5O2
N -2.73 -0.61 0.81
O -0.75 1.34 0.09
H -2.25 0.35 -1.72
C 3.50 -1.72 0.64
H 2.38 -2.91 -0.77
H 1.18 2.09 0.09
H -2.96 0.38 0.78
H 0.40 2.01 1.68
C 2.46 -0.80 -1.25
C -1.21 -0.17 2.63
H -0.19 -0.27 2.99
H -0.30 -0.15 -3.20
C 1.59 -0.82 -2.47
H 0.64 -0.14 0.52
N 2.94 0.39 -0.88
H 3.77 -2.53 1.31
H -1.46 0.90 2.62
C -2.90 -1.16 -0.54
O -2.05 -0.88 3.51
C -0.28 3.64 0.44
H 0.44 0.96 -2.06
H -1.07 -1.78 1.25
H -2.86 -1.03 3.01
H 1.41 -1.86 -2.76
H -0.38 -1.76 -1.06
N -2.02 -0.62 -1.56
H -0.45 3.85 -0.61
C -0.62 -0.70 -1.17
H -1.22 3.77 0.98
H 0.45 4.35 0.83
C -1.33 -0.71 1.22
N 3.66 0.52 0.22
C -0.40 -0.04 0.20
H -2.73 -2.23 -0.48
C 0.23 2.23 0.62
H 2.14 -0.33 -3.28
C 0.26 -0.10 -2.27
N 3.94 -0.51 0.99
H -3.94 -1.00 -0.85
C 2.74 -1.93 -0.50